**Torsional energies of CS(=O)(=O)[C@@H]1CCC(=O)N1, computed (gas phase, the rest relaxed at each angle, atoms numbered as in the SMILES, hydrogens last, ±0.4 kJ/mol)**

C1-S2-C5-C6 angle (degrees): energy (kJ/mol)
-150: 12.8
-120: 15.1
-90: 5.1
-60: 6.1
-30: 18.6
0: 21.4
30: 8.1
60: 0.0
90: 10.0
120: 15.0
150: 5.8
180: 3.3